Calculated reaction enthalpies from bond strengths (isolated molecules, 298.15 K, bond dissociation enthalpies in kJ/mol, ±2 kJ/mol)

CSC(C)CNC(C)=O + N → CC(=O)NCC(C)N + CS; broken C-S in CSC(C)CNC(C)=O 308, N-H in N 449; formed C-N in CC(=O)NCC(C)N 369, S-H in CS 360; ΔH 757 - 729 = 28 kJ/mol

CSC(C)COC(C)=O + Br → CC(=O)OCBr + CCSC; broken C-C in CSC(C)COC(C)=O 347, Br-H in Br 365; formed C-Br in CC(=O)OCBr 277, C-H in CCSC 387; ΔH 712 - 664 = 48 kJ/mol

CSCC(C)C(F)(F)F + S → CS + CSCCC(F)(F)F; broken C-C in CSCC(C)C(F)(F)F 379, S-H in S 380; formed C-S in CS 311, C-H in CSCCC(F)(F)F 423; ΔH 759 - 734 = 25 kJ/mol